Effects of one substituent, calculated (gas phase):

**Length of the C-S bond**

substituent	molecule	length of the C-S bond (Å)
nitro	CS(=O)(=O)c1cccc(S(=O)(=O)NC[N+](=O)[O-])c1	1.762
hydroxy	CS(=O)(=O)c1cccc(S(=O)(=O)NCO)c1	1.763
fluoro	CS(=O)(=O)c1cccc(S(=O)(=O)NCF)c1	1.765
aminomethyl	CS(=O)(=O)c1cccc(S(=O)(=O)NCCN)c1	1.765
mercapto	CS(=O)(=O)c1cccc(S(=O)(=O)NCS)c1	1.768
methylthio	CSCNS(=O)(=O)c1cccc(S(C)(=O)=O)c1	1.768
amino	CS(=O)(=O)c1cccc(S(=O)(=O)NCN)c1	1.770
carboxy	CS(=O)(=O)c1cccc(S(=O)(=O)NCC(=O)O)c1	1.771

**Length of the C=O bond**

substituent	molecule	length of the C=O bond (Å)
bromo	COOC(=O)CBr	1.193
4-pyridyl	COOC(=O)Cc1ccncc1	1.194
chloromethyl	COOC(=O)CCCl	1.195
phenyl	COOC(=O)Cc1ccccc1	1.195
4-methylphenyl	COOC(=O)Cc1ccc(C)cc1	1.195
cyclobutyl	COOC(=O)CC1CCC1	1.195
formyl	COOC(=O)CC=O	1.195
propargyl	C#CCCC(=O)OOC	1.195

substituent	molecule	length of the C=O bond (Å)
benzyl	CC(=O)CC(=O)NCCc1ccccc1	1.217
methoxy	COCNC(=O)CC(C)=O	1.218
vinyl	C=CCNC(=O)CC(C)=O	1.218
methylthio	CSCNC(=O)CC(C)=O	1.218
H	CNC(=O)CC(C)=O	1.221
formyl	CC(=O)CC(=O)NCC=O	1.221
cyclopropyl	CC(=O)CC(=O)NCC1CC1	1.222
hydroxymethyl	CC(=O)CC(=O)NCCO	1.228